Conformers of CCCCCOC(F)(F)F (computed, gas phase, atoms numbered as in the SMILES, hydrogens last, ±0.4 kJ/mol)

{"conformer": "1", "shape": "C1-C2-C3-C4 180°; C2-C3-C4-C5 -177°; C3-C4-C5-O6 -64°; C4-C5-O6-C7 179°; C5-O6-C7-F8 -60°", "delta_e_kj_per_mol": 0.00}
{"conformer": "2", "shape": "C1-C2-C3-C4 180°; C2-C3-C4-C5 180°; C3-C4-C5-O6 180°; C4-C5-O6-C7 180°; C5-O6-C7-F8 60°", "delta_e_kj_per_mol": 0.78}
{"conformer": "3", "shape": "C1-C2-C3-C4 -174°; C2-C3-C4-C5 -60°; C3-C4-C5-O6 -59°; C4-C5-O6-C7 177°; C5-O6-C7-F8 -61°", "delta_e_kj_per_mol": 1.18}
{"conformer": "4", "shape": "C1-C2-C3-C4 64°; C2-C3-C4-C5 -179°; C3-C4-C5-O6 -65°; C4-C5-O6-C7 180°; C5-O6-C7-F8 -61°", "delta_e_kj_per_mol": 2.46}
{"conformer": "5", "shape": "C1-C2-C3-C4 -58°; C2-C3-C4-C5 -55°; C3-C4-C5-O6 -58°; C4-C5-O6-C7 179°; C5-O6-C7-F8 -61°", "delta_e_kj_per_mol": 2.78}